# Bond dissociation enthalpies of O=CC(O)C(=O)OCc1ccccc1 (calculated, isolated molecules, 298.15 K, from a machine-learned potential, ±0.03 eV)

{"bond": "C-C", "radicals_formed": "formyl radical, [CH]=O + O=C([CH]O)OCc1ccccc1", "bond_dissociation_enthalpy_ev": 2.873}
{"bond": "C-O", "radicals_formed": "O=C[CH]C(=O)OCc1ccccc1 + hydroxyl radical, [OH]", "bond_dissociation_enthalpy_ev": 3.700}
{"bond": "C-C", "radicals_formed": "O=C[CH]O + O=[C]OCc1ccccc1", "bond_dissociation_enthalpy_ev": 3.039}
{"bond": "C-O", "radicals_formed": "O=[C]C(O)C=O + [O]Cc1ccccc1", "bond_dissociation_enthalpy_ev": 4.335}
{"bond": "C-O", "radicals_formed": "[O]C(=O)C(O)C=O + benzyl radical, [CH2]c1ccccc1", "bond_dissociation_enthalpy_ev": 3.420}
{"bond": "C-C", "radicals_formed": "[CH2]OC(=O)C(O)C=O + phenyl radical, [c]1ccccc1", "bond_dissociation_enthalpy_ev": 4.464}
{"bond": "C-H", "radicals_formed": "O=[C]C(O)C(=O)OCc1ccccc1 + hydrogen atom, [H]", "bond_dissociation_enthalpy_ev": 3.920}
{"bond": "C-H", "radicals_formed": "O=C[C](O)C(=O)OCc1ccccc1 + hydrogen atom, [H]", "bond_dissociation_enthalpy_ev": 3.304}
{"bond": "O-H", "radicals_formed": "[O]C(C=O)C(=O)OCc1ccccc1 + hydrogen atom, [H]", "bond_dissociation_enthalpy_ev": 4.784}
{"bond": "C-H", "radicals_formed": "O=CC(O)C(=O)O[CH]c1ccccc1 + hydrogen atom, [H]", "bond_dissociation_enthalpy_ev": 3.785}
{"bond": "C-H", "radicals_formed": "O=CC(O)C(=O)OCc1[c]cccc1 + hydrogen atom, [H]", "bond_dissociation_enthalpy_ev": 4.904}
{"bond": "C-H", "radicals_formed": "O=CC(O)C(=O)OCc1c[c]ccc1 + hydrogen atom, [H]", "bond_dissociation_enthalpy_ev": 4.904}
{"bond": "C-H", "radicals_formed": "O=CC(O)C(=O)OCc1cc[c]cc1 + hydrogen atom, [H]", "bond_dissociation_enthalpy_ev": 4.897}